# Reaction enthalpies from bond strengths, calculated (isolated molecules, 298.15 K, bond dissociation enthalpies in kJ/mol, machine-learned potential, ±2 kJ/mol)

O=Cc1ccc(P(=O)(O)O)cc1 + ammonia, N -> formamide, NC=O + phosphonobenzene, O=P(O)(O)c1ccccc1
Broken: C-C in O=Cc1ccc(P(=O)(O)O)cc1 410.0, N-H in ammonia, N 448.6
Formed: C-N in formamide, NC=O 416.0, C-H in phosphonobenzene, O=P(O)(O)c1ccccc1 471.6
ΔH = 858.6 - 887.6 = -29.0 kJ/mol

CC=CC(=O)CNC(C)=O + water, O -> CC=CO + CC(=O)NCC=O
Broken: C-C in CC=CC(=O)CNC(C)=O 418.8, O-H in water, O 496.4
Formed: C-O in CC=CO 455.1, C-H in CC(=O)NCC=O 382.5
ΔH = 915.2 - 837.6 = 77.6 kJ/mol

OCc1ccc(C(F)(F)F)s1 + methane, C -> CC(F)(F)F + 2-hydroxymethylthiophene, OCc1cccs1
Broken: C-C in OCc1ccc(C(F)(F)F)s1 472.8, C-H in methane, C 438.0
Formed: C-C in CC(F)(F)F 430.4, C-H in 2-hydroxymethylthiophene, OCc1cccs1 491.4
ΔH = 910.8 - 921.8 = -11.0 kJ/mol

Cc1cnccc1N + hydrogen chloride, Cl -> Cc1cnc(Cl)cc1N + hydrogen, [H][H]
Broken: C-H in Cc1cnccc1N 449.2, Cl-H in hydrogen chloride, Cl 431.1
Formed: C-Cl in Cc1cnc(Cl)cc1N 391.2, H-H in hydrogen, [H][H] 435.4
ΔH = 880.3 - 826.6 = 53.7 kJ/mol